Computed conformers of CO[C@@H]1c2nc[nH]c2[C@@](CSC)([C@H](C)CO)CO[C@@H]1CN (isolated molecules, atoms numbered as in the SMILES, hydrogens last, from a machine-learned potential, ±0.1 kcal/mol)

conformer,shape,energy above the lowest (kcal/mol)
1,C1-O2-C3-C4 -65°; C8-C9-C10-S11 -43°; C9-C10-S11-C12 -175°; C8-C9-C13-C14 -176°; C9-C13-C15-O16 82°; hydrogen bond O16-H···O18 1.81 Å,0.00
2,C1-O2-C3-C4 -65°; C8-C9-C10-S11 -58°; C9-C10-S11-C12 86°; C8-C9-C13-C14 35°; C9-C13-C15-O16 63°; hydrogen bond N7-H···O16 1.94 Å; hydrogen bond N21-H···O2 2.17 Å,1.57
3,C1-O2-C3-C4 -76°; C8-C9-C10-S11 -177°; C9-C10-S11-C12 100°; C8-C9-C13-C14 40°; C9-C13-C15-O16 64°; hydrogen bond N7-H···O16 2.04 Å,1.99
4,C1-O2-C3-C4 -79°; C8-C9-C10-S11 66°; C9-C10-S11-C12 -111°; C8-C9-C13-C14 -171°; C9-C13-C15-O16 -163°,4.26
5,C1-O2-C3-C4 -78°; C8-C9-C10-S11 67°; C9-C10-S11-C12 -174°; C8-C9-C13-C14 -42°; C9-C13-C15-O16 -57°,4.73